# Calculated enthalpies of isomers of C11H12O (gas phase, 298.15 K, ±0.2 kcal/mol)

| isomer | enthalpy above the lowest of these (kcal/mol) |
| --- | --- |
| C=C/C=C(\C#CC)C(=O)C(=C)C | 0.0 |
| C=C/C=C(/C#CC)C(=O)C(=C)C | 1.8 |